Computed conformers (gas phase, atoms numbered as in the SMILES, hydrogens last, from a machine-learned potential, ±0.1 kcal/mol):

**C#C[C@@H]1SCc2ncnnc2[C@@H]1S(=O)(=O)N[C@]12CCC[C@@H]1NCC2**

conformer  shape                                                              energy above the lowest (kcal/mol)
1          C11-C12-S13-O14 -41°; C12-S13-N16-C17 103°; S13-N16-C17-C18 -65°   0.00
2          C11-C12-S13-O14 -42°; C12-S13-N16-C17 152°; S13-N16-C17-C18 -88°   0.09
3          C11-C12-S13-O14 -171°; C12-S13-N16-C17 58°; S13-N16-C17-C18 -98°   0.93
4          C11-C12-S13-O14 -41°; C12-S13-N16-C17 102°; S13-N16-C17-C18 -68°   1.99
5          C11-C12-S13-O14 -164°; C12-S13-N16-C17 -80°; S13-N16-C17-C18 -43°  2.20

**C#C[C@@H]1Sc2cc(C(=O)OC[N+](=O)[O-])ccc21**

conformer  shape                                                                            energy above the lowest (kcal/mol)
1          C6-C7-C8-O9 178°; C7-C8-O10-C11 177°; C8-O10-C11-N12 -80°; O10-C11-N12-O13 3°    0.00
2          C6-C7-C8-O9 -176°; C7-C8-O10-C11 -176°; C8-O10-C11-N12 80°; O10-C11-N12-O13 -3°  0.05
3          C6-C7-C8-O9 180°; C7-C8-O10-C11 -179°; C8-O10-C11-N12 177°; O10-C11-N12-O13 1°   3.03